# Conformers, computed (isolated molecules, atoms numbered as in the SMILES, hydrogens last, from a machine-learned potential, ±0.1 kcal/mol)

## CCOc1c(SCOC)nc(N(C)C)c(NC(C)=O)c1CC(C)=O

| conformer | shape | relative energy (kcal/mol) |
| --- | --- | --- |
| 1 | C1-C2-O3-C4 -177°; C2-O3-C4-C5 90°; C4-C5-S6-C7 -169°; C5-S6-C7-O8 76°; S6-C7-O8-C9 70° | 0.00 |
| 2 | C1-C2-O3-C4 179°; C2-O3-C4-C5 -90°; C4-C5-S6-C7 166°; C5-S6-C7-O8 -74°; S6-C7-O8-C9 -70° | 0.04 |
| 3 | C1-C2-O3-C4 -79°; C2-O3-C4-C5 -77°; C4-C5-S6-C7 -173°; C5-S6-C7-O8 77°; S6-C7-O8-C9 70° | 1.36 |
| 4 | C1-C2-O3-C4 -79°; C2-O3-C4-C5 -74°; C4-C5-S6-C7 168°; C5-S6-C7-O8 -75°; S6-C7-O8-C9 -70° | 1.68 |
| 5 | C1-C2-O3-C4 173°; C2-O3-C4-C5 -87°; C4-C5-S6-C7 -177°; C5-S6-C7-O8 103°; S6-C7-O8-C9 -71°; hydrogen bond N16-H···O24 2.23 Å | 1.74 |

## CCOc1c[nH]c(C(=O)OC)c1

| conformer | shape | relative energy (kcal/mol) |
| --- | --- | --- |
| 1 | C1-C2-O3-C4 180°; C2-O3-C4-C5 -1°; N6-C7-C8-O9 0°; C7-C8-O10-C11 180° | 0.00 |
| 2 | C1-C2-O3-C4 -180°; C2-O3-C4-C5 180°; N6-C7-C8-O9 0°; C7-C8-O10-C11 180° | 0.28 |
| 3 | C1-C2-O3-C4 78°; C2-O3-C4-C5 -177°; N6-C7-C8-O9 -1°; C7-C8-O10-C11 179° | 1.22 |
| 4 | C1-C2-O3-C4 179°; C2-O3-C4-C5 1°; N6-C7-C8-O9 -180°; C7-C8-O10-C11 180° | 1.30 |
| 5 | C1-C2-O3-C4 180°; C2-O3-C4-C5 -180°; N6-C7-C8-O9 180°; C7-C8-O10-C11 180° | 1.38 |

## CCOc1c[nH]c(CC(=O)[C@H]2NC[C@H](C(F)F)C[C@H]2S)c1

| conformer | shape | relative energy (kcal/mol) |
| --- | --- | --- |
| 1 | C1-C2-O3-C4 -79°; C2-O3-C4-C5 -3°; N6-C7-C8-C9 -42°; C7-C8-C9-O10 28°; C8-C9-C11-N12 -171°; C9 on C11 equatorial; C15 on C14 equatorial; S20 on C19 axial; hydrogen bond N6-H···O10 2.20 Å | 0.00 |
| 2 | C1-C2-O3-C4 -179°; C2-O3-C4-C5 177°; N6-C7-C8-C9 -82°; C7-C8-C9-O10 -126°; C8-C9-C11-N12 44°; C9 on C11 equatorial; C15 on C14 equatorial; S20 on C19 axial; hydrogen bond N6-H···N12 2.24 Å | 0.45 |
| 3 | C1-C2-O3-C4 179°; C2-O3-C4-C5 -178°; N6-C7-C8-C9 22°; C7-C8-C9-O10 -4°; C8-C9-C11-N12 -167°; C9 on C11 equatorial; C15 on C14 equatorial; S20 on C19 axial; hydrogen bond N6-H···O10 2.10 Å | 0.48 |
| 4 | C1-C2-O3-C4 179°; C2-O3-C4-C5 1°; N6-C7-C8-C9 -64°; C7-C8-C9-O10 108°; C8-C9-C11-N12 90°; C9 on C11 axial; C15 on C14 axial; S20 on C19 equatorial | 2.07 |
| 5 | C1-C2-O3-C4 73°; C2-O3-C4-C5 -167°; N6-C7-C8-C9 -32°; C7-C8-C9-O10 25°; C8-C9-C11-N12 -8°; C9 on C11 equatorial; C15 on C14 equatorial; S20 on C19 axial; hydrogen bond N6-H···O10 2.12 Å | 2.55 |

## CCOc1c[nH]c(CC(=O)[C@H]2NC[C@H](C(F)F)C[C@@H]2S)c1

| conformer | shape | relative energy (kcal/mol) |
| --- | --- | --- |
| 1 | C1-C2-O3-C4 179°; C2-O3-C4-C5 1°; N6-C7-C8-C9 -53°; C7-C8-C9-O10 87°; C8-C9-C11-N12 74°; C9 on C11 equatorial; C15 on C14 equatorial; S20 on C19 equatorial | 0.00 |
| 2 | C1-C2-O3-C4 178°; C2-O3-C4-C5 -176°; N6-C7-C8-C9 20°; C7-C8-C9-O10 -9°; C8-C9-C11-N12 117°; C9 on C11 equatorial; C15 on C14 equatorial; S20 on C19 equatorial; hydrogen bond N6-H···O10 2.09 Å | 1.06 |
| 3 | C1-C2-O3-C4 73°; C2-O3-C4-C5 -164°; N6-C7-C8-C9 -60°; C7-C8-C9-O10 127°; C8-C9-C11-N12 -41°; C9 on C11 equatorial; C15 on C14 equatorial; S20 on C19 equatorial | 1.45 |
| 4 | C1-C2-O3-C4 73°; C2-O3-C4-C5 -165°; N6-C7-C8-C9 -3°; C7-C8-C9-O10 4°; C8-C9-C11-N12 107°; C9 on C11 equatorial; C15 on C14 equatorial; S20 on C19 equatorial; hydrogen bond N6-H···O10 2.05 Å | 2.20 |
| 5 | C1-C2-O3-C4 -71°; C2-O3-C4-C5 159°; N6-C7-C8-C9 60°; C7-C8-C9-O10 -124°; C8-C9-C11-N12 95°; C9 on C11 equatorial; C15 on C14 equatorial; S20 on C19 equatorial | 2.71 |

## CCOc1c[nH]c(CC(=O)[C@H]2NC[C@@H](C(F)F)C[C@H]2S)c1

| conformer | shape | relative energy (kcal/mol) |
| --- | --- | --- |
| 1 | C1-C2-O3-C4 179°; C2-O3-C4-C5 1°; N6-C7-C8-C9 -84°; C7-C8-C9-O10 -124°; C8-C9-C11-N12 42°; C9 on C11 equatorial; C15 on C14 axial; S20 on C19 axial; hydrogen bond N6-H···N12 2.25 Å | 0.00 |
| 2 | C1-C2-O3-C4 -75°; C2-O3-C4-C5 171°; N6-C7-C8-C9 -81°; C7-C8-C9-O10 -123°; C8-C9-C11-N12 41°; C9 on C11 equatorial; C15 on C14 axial; S20 on C19 axial; hydrogen bond N6-H···N12 2.24 Å | 3.45 |
| 3 | C1-C2-O3-C4 -180°; C2-O3-C4-C5 -179°; N6-C7-C8-C9 -124°; C7-C8-C9-O10 -96°; C8-C9-C11-N12 -154°; C9 on C11 axial; C15 on C14 equatorial; S20 on C19 equatorial | 3.63 |
| 4 | C1-C2-O3-C4 -79°; C2-O3-C4-C5 -2°; N6-C7-C8-C9 -53°; C7-C8-C9-O10 81°; C8-C9-C11-N12 179° | 5.38 |
| 5 | C1-C2-O3-C4 -76°; C2-O3-C4-C5 -13°; N6-C7-C8-C9 47°; C7-C8-C9-O10 -75°; C8-C9-C11-N12 -114°; C9 on C11 axial; C15 on C14 equatorial; S20 on C19 equatorial | 5.84 |

## CCOc1c[nH]c(CC(=O)[C@H]2NC[C@@H](C(F)F)C[C@@H]2S)c1

| conformer | shape | relative energy (kcal/mol) |
| --- | --- | --- |
| 1 | C1-C2-O3-C4 179°; C2-O3-C4-C5 3°; N6-C7-C8-C9 -57°; C7-C8-C9-O10 125°; C8-C9-C11-N12 -38°; C9 on C11 equatorial; C15 on C14 axial; S20 on C19 equatorial | 0.00 |
| 2 | C1-C2-O3-C4 -180°; C2-O3-C4-C5 -2°; N6-C7-C8-C9 23°; C7-C8-C9-O10 -13°; C8-C9-C11-N12 119°; C9 on C11 equatorial; C15 on C14 axial; S20 on C19 equatorial; hydrogen bond N6-H···O10 2.09 Å | 0.41 |
| 3 | C1-C2-O3-C4 -178°; C2-O3-C4-C5 176°; N6-C7-C8-C9 -54°; C7-C8-C9-O10 80°; C8-C9-C11-N12 52°; C9 on C11 axial; C15 on C14 equatorial; S20 on C19 axial | 0.94 |
| 4 | C1-C2-O3-C4 -80°; C2-O3-C4-C5 -2°; N6-C7-C8-C9 -27°; C7-C8-C9-O10 11°; C8-C9-C11-N12 111°; C9 on C11 equatorial; C15 on C14 axial; S20 on C19 equatorial; hydrogen bond N6-H···O10 2.12 Å | 1.50 |
| 5 | C1-C2-O3-C4 -76°; C2-O3-C4-C5 175°; N6-C7-C8-C9 -121°; C7-C8-C9-O10 -90°; C8-C9-C11-N12 -167°; C9 on C11 axial; C15 on C14 equatorial; S20 on C19 axial | 2.79 |